Conformers, calculated (isolated molecules, atoms numbered as in the SMILES, hydrogens last, ±0.1 kcal/mol)

CC(=O)Cc1nnc(O/C(=N/O)C(C)C)s1

| conformer | shape | ΔE (kcal/mol) |
| --- | --- | --- |
| 1 | C1-C2-C4-C5 -77°; C2-C4-C5-N6 98°; N7-C8-O9-C10 -179°; C8-O9-C10-N11 -2°; C10-N11-O12-H22 180° | 0.00 |
| 2 | C1-C2-C4-C5 46°; C2-C4-C5-N6 -101°; N7-C8-O9-C10 179°; C8-O9-C10-N11 0°; C10-N11-O12-H22 180° | 0.10 |
| 3 | C1-C2-C4-C5 -157°; C2-C4-C5-N6 144°; N7-C8-O9-C10 109°; C8-O9-C10-N11 -1°; C10-N11-O12-H22 177° | 1.24 |
| 4 | C1-C2-C4-C5 76°; C2-C4-C5-N6 -100°; N7-C8-O9-C10 121°; C8-O9-C10-N11 -1°; C10-N11-O12-H22 -180° | 1.32 |
| 5 | C1-C2-C4-C5 26°; C2-C4-C5-N6 62°; N7-C8-O9-C10 107°; C8-O9-C10-N11 0°; C10-N11-O12-H22 177° | 2.76 |

CC(=O)Cc1nscc1SCC(C)(C)C[N+](=O)[O-]

| conformer | shape | ΔE (kcal/mol) |
| --- | --- | --- |
| 1 | C1-C2-C4-C5 -60°; C2-C4-C5-N6 88°; C8-C9-S10-C11 -59°; C9-S10-C11-C12 -129°; S10-C11-C12-C13 -179° | 0.00 |
| 2 | C1-C2-C4-C5 -89°; C2-C4-C5-N6 71°; C8-C9-S10-C11 -123°; C9-S10-C11-C12 83°; S10-C11-C12-C13 176° | 0.46 |
| 3 | C1-C2-C4-C5 165°; C2-C4-C5-N6 114°; C8-C9-S10-C11 -76°; C9-S10-C11-C12 -164°; S10-C11-C12-C13 -56° | 1.52 |
| 4 | C1-C2-C4-C5 -165°; C2-C4-C5-N6 -110°; C8-C9-S10-C11 40°; C9-S10-C11-C12 83°; S10-C11-C12-C13 175° | 2.28 |

CC(=O)Cc1onnc1[C@H](O)CCl

| conformer | shape | ΔE (kcal/mol) |
| --- | --- | --- |
| 1 | C1-C2-C4-C5 -170°; C2-C4-C5-O6 -115°; N8-C9-C10-O11 -164°; C9-C10-O11-H20 -172°; C9-C10-C12-Cl13 179° | 0.00 |
| 2 | C1-C2-C4-C5 175°; C2-C4-C5-O6 -107°; N8-C9-C10-O11 -163°; C9-C10-O11-H20 -172°; C9-C10-C12-Cl13 180° | 0.09 |
| 3 | C1-C2-C4-C5 -146°; C2-C4-C5-O6 97°; N8-C9-C10-O11 -156°; C9-C10-O11-H20 44°; C9-C10-C12-Cl13 59°; hydrogen bond O11-H···O3 1.95 Å | 0.10 |
| 4 | C1-C2-C4-C5 99°; C2-C4-C5-O6 -96°; N8-C9-C10-O11 177°; C9-C10-O11-H20 -62°; C9-C10-C12-Cl13 64°; hydrogen bond O11-H···O3 1.98 Å | 0.19 |
| 5 | C1-C2-C4-C5 164°; C2-C4-C5-O6 -117°; N8-C9-C10-O11 77°; C9-C10-O11-H20 58°; C9-C10-C12-Cl13 -66°; hydrogen bond O11-H···O3 2.08 Å | 1.07 |

CC(=O)Cn1nnnc1/C=N/O

| conformer | shape | ΔE (kcal/mol) |
| --- | --- | --- |
| 1 | C1-C2-C4-N5 18°; C2-C4-N5-N6 -104°; N8-C9-C10-N11 169°; C10-N11-O12-H19 179° | 0.00 |
| 2 | C1-C2-C4-N5 173°; C2-C4-N5-N6 107°; N8-C9-C10-N11 177°; C10-N11-O12-H19 -179° | 0.31 |